# Heats of reaction (computed, isolated molecules, 298.15 K, ±3 kJ/mol)

| reaction | heat of reaction (kJ/mol) |
| --- | --- |
| CC(O)Oc1ccccc1 + ClCl → CC(O)Oc1ccccc1Cl + Cl | -117 |
| CC(O)Oc1ccccc1 + ClCl → CC(O)(Cl)Oc1ccccc1 + Cl | -135 |
| CC(O)Oc1ccccc1 + O[N+](=O)[O-] → CC(O)Oc1ccccc1[N+](=O)[O-] + O | -107 |
| CC(O)Oc1ccccc1 + ClCl → OC(CCl)Oc1ccccc1 + Cl | -113 |
| CC(O)Oc1ccccc1 + ClCl → CC(O)Oc1cccc(Cl)c1 + Cl | -124 |
| CC(O)Oc1ccccc1 → CC(=O)Oc1ccccc1 + [H][H] | 24 |
| CC(O)Oc1ccccc1 + C → CC + OCOc1ccccc1 | 35 |
| CC(O)Oc1ccccc1 + O[N+](=O)[O-] → CC(O)Oc1cccc([N+](=O)[O-])c1 + O | -129 |